Computed bond lengths and angles (gas phase, atoms numbered as in the SMILES, hydrogens last):

N#CC[C@H]1C(=O)N[C@H]1c1ccc(C#N)cc1:

| bond | length (Å) |
| --- | --- |
| N1#C2 | 1.156 |
| C2-C3 | 1.463 |
| C3-C4 | 1.519 |
| C4-C5 | 1.538 |
| C5=O6 | 1.200 |
| C5-N7 | 1.369 |
| N7-C8 | 1.462 |
| C8-C9 | 1.502 |
| C9:C10 | 1.395 |
| C10:C11 | 1.386 |
| C11:C12 | 1.396 |
| C12-C13 | 1.435 |
| C13#N14 | 1.158 |
| C12:C15 | 1.395 |
| C15:C16 | 1.388 |
| C8-C4 | 1.570 |
| C16:C9 | 1.394 |
| C3-H17 | 1.090 |
| C3-H18 | 1.090 |
| C4-H19 | 1.088 |
| N7-H20 | 1.007 |
| C8-H21 | 1.090 |
| C10-H22 | 1.082 |
| C11-H23 | 1.080 |
| C15-H24 | 1.080 |
| C16-H25 | 1.081 |

| angle | value (degrees) |
| --- | --- |
| N1-C2-C3 | 177.3 |
| C2-C3-C4 | 111.1 |
| C3-C4-C5 | 115.6 |
| C3-C4-C8 | 119.1 |
| C5-C4-C8 | 85.5 |
| C4-C5-O6 | 135.2 |
| C4-C5-N7 | 91.4 |
| O6-C5-N7 | 133.4 |
| C5-N7-C8 | 96.3 |
| N7-C8-C9 | 116.0 |
| N7-C8-C4 | 86.8 |
| C9-C8-C4 | 117.2 |
| C8-C9-C10 | 119.0 |
| C8-C9-C16 | 121.7 |

N#CC[C@H]1NC(=O)[C@@H]1[C@H]1CO1:

| bond | length (Å) |
| --- | --- |
| N1#C2 | 1.156 |
| C2-C3 | 1.462 |
| C3-C4 | 1.524 |
| C4-N5 | 1.465 |
| N5-C6 | 1.377 |
| C6=O7 | 1.198 |
| C6-C8 | 1.542 |
| C8-C9 | 1.498 |
| C9-C10 | 1.460 |
| C10-O11 | 1.435 |
| C8-C4 | 1.549 |
| O11-C9 | 1.427 |
| C3-H12 | 1.090 |
| C3-H13 | 1.090 |
| C4-H14 | 1.089 |
| N5-H15 | 1.007 |
| C8-H16 | 1.091 |
| C9-H17 | 1.084 |
| C10-H18 | 1.081 |
| C10-H19 | 1.083 |

| angle | value (degrees) |
| --- | --- |
| N1-C2-C3 | 176.6 |
| C2-C3-C4 | 110.2 |
| C3-C4-N5 | 113.6 |
| C3-C4-C8 | 116.7 |
| N5-C4-C8 | 87.9 |
| C4-N5-C6 | 94.9 |
| N5-C6-O7 | 133.0 |
| N5-C6-C8 | 91.4 |
| O7-C6-C8 | 135.5 |
| C6-C8-C9 | 114.2 |
| C6-C8-C4 | 85.3 |
| C9-C8-C4 | 117.7 |
| C8-C9-C10 | 122.1 |
| C8-C9-O11 | 116.0 |

N#CC[C@H]1NC(=O)[C@@H]1[C@@H]1CO1:

| bond | length (Å) |
| --- | --- |
| N1#C2 | 1.156 |
| C2-C3 | 1.462 |
| C3-C4 | 1.522 |
| C4-N5 | 1.463 |
| N5-C6 | 1.374 |
| C6=O7 | 1.199 |
| C6-C8 | 1.542 |
| C8-C9 | 1.496 |
| C9-C10 | 1.462 |
| C10-O11 | 1.436 |
| C8-C4 | 1.554 |
| O11-C9 | 1.428 |
| C3-H12 | 1.090 |
| C3-H13 | 1.090 |
| C4-H14 | 1.090 |
| N5-H15 | 1.007 |
| C8-H16 | 1.090 |
| C9-H17 | 1.085 |
| C10-H18 | 1.081 |
| C10-H19 | 1.081 |

| angle | value (degrees) |
| --- | --- |
| N1-C2-C3 | 177.2 |
| C2-C3-C4 | 110.3 |
| C3-C4-N5 | 113.8 |
| C3-C4-C8 | 116.8 |
| N5-C4-C8 | 87.8 |
| C4-N5-C6 | 95.0 |
| N5-C6-O7 | 132.7 |
| N5-C6-C8 | 91.6 |
| O7-C6-C8 | 135.7 |
| C6-C8-C9 | 116.1 |
| C6-C8-C4 | 85.0 |
| C9-C8-C4 | 115.6 |
| C8-C9-C10 | 121.7 |
| C8-C9-O11 | 114.6 |

N#CC[C@H]1NC(=O)[C@@H]1C=O:

| bond | length (Å) |
| --- | --- |
| N1#C2 | 1.156 |
| C2-C3 | 1.462 |
| C3-C4 | 1.521 |
| C4-N5 | 1.465 |
| N5-C6 | 1.366 |
| C6=O7 | 1.197 |
| C6-C8 | 1.556 |
| C8-C9 | 1.502 |
| C9=O10 | 1.206 |
| C8-C4 | 1.540 |
| C3-H11 | 1.090 |
| C3-H12 | 1.090 |
| C4-H13 | 1.088 |
| N5-H14 | 1.007 |
| C8-H15 | 1.090 |
| C9-H16 | 1.101 |

| angle | value (degrees) |
| --- | --- |
| N1-C2-C3 | 176.9 |
| C2-C3-C4 | 110.5 |
| C3-C4-N5 | 114.2 |
| C3-C4-C8 | 116.0 |
| N5-C4-C8 | 87.7 |
| C4-N5-C6 | 95.9 |
| N5-C6-O7 | 134.2 |
| N5-C6-C8 | 90.7 |
| O7-C6-C8 | 135.1 |
| C6-C8-C9 | 113.3 |
| C6-C8-C4 | 85.6 |
| C9-C8-C4 | 117.2 |
| C8-C9-O10 | 123.6 |

N#CC[C@H]1NC(=O)[C@H]1CCl:

| bond | length (Å) |
| --- | --- |
| N1#C2 | 1.156 |
| C2-C3 | 1.462 |
| C3-C4 | 1.523 |
| C4-N5 | 1.462 |
| N5-C6 | 1.369 |
| C6=O7 | 1.199 |
| C6-C8 | 1.544 |
| C8-C9 | 1.504 |
| C9-Cl10 | 1.788 |
| C8-C4 | 1.556 |
| C3-H11 | 1.089 |
| C3-H12 | 1.089 |
| C4-H13 | 1.090 |
| N5-H14 | 1.008 |
| C8-H15 | 1.088 |
| C9-H16 | 1.086 |
| C9-H17 | 1.086 |

| angle | value (degrees) |
| --- | --- |
| N1-C2-C3 | 177.0 |
| C2-C3-C4 | 109.6 |
| C3-C4-N5 | 114.1 |
| C3-C4-C8 | 118.4 |
| N5-C4-C8 | 87.4 |
| C4-N5-C6 | 95.9 |
| N5-C6-O7 | 133.5 |
| N5-C6-C8 | 91.3 |
| O7-C6-C8 | 135.2 |
| C6-C8-C9 | 114.4 |
| C6-C8-C4 | 85.4 |
| C9-C8-C4 | 120.0 |
| C8-C9-Cl10 | 111.0 |

N#CC[C@H]1NC(=O)[C@@H]1Oc1ccccc1:

| bond | length (Å) |
| --- | --- |
| N1#C2 | 1.156 |
| C2-C3 | 1.462 |
| C3-C4 | 1.521 |
| C4-N5 | 1.461 |
| N5-C6 | 1.370 |
| C6=O7 | 1.200 |
| C6-C8 | 1.557 |
| C8-O9 | 1.396 |
| O9-C10 | 1.377 |
| C10:C11 | 1.389 |
| C11:C12 | 1.394 |
| C12:C13 | 1.388 |
| C13:C14 | 1.393 |
| C14:C15 | 1.387 |
| C8-C4 | 1.544 |
| C15:C10 | 1.391 |
| C3-H16 | 1.090 |
| C3-H17 | 1.090 |
| C4-H18 | 1.089 |
| N5-H19 | 1.007 |
| C8-H20 | 1.093 |
| C11-H21 | 1.081 |
| C12-H22 | 1.081 |
| C13-H23 | 1.080 |
| C14-H24 | 1.081 |
| C15-H25 | 1.080 |

| angle | value (degrees) |
| --- | --- |
| N1-C2-C3 | 177.2 |
| C2-C3-C4 | 110.7 |
| C3-C4-N5 | 114.9 |
| C3-C4-C8 | 116.6 |
| N5-C4-C8 | 87.6 |
| C4-N5-C6 | 95.9 |
| N5-C6-O7 | 133.4 |
| N5-C6-C8 | 90.4 |
| O7-C6-C8 | 136.2 |
| C6-C8-O9 | 118.6 |
| C6-C8-C4 | 85.4 |
| O9-C8-C4 | 112.1 |
| C8-O9-C10 | 116.7 |
| O9-C10-C11 | 123.1 |